Computed positions (Å), displacements from the relaxed shape (Å), forces (eV/Å, ±0.009) and work on the way back, half of force times distance (eV), a distorted molecule. Atoms in the order of the SMILES, hydrogens last

C=C[C@@H](CCO)C[C@@H](N)C=C

atom x y z dx dy dz Fx Fy Fz work
C1 2.279 1.125 0.495 -0.045 -0.082 0.171 -1.435 -1.979 -7.579 0.535
C2 1.313 0.701 -0.505 -0.050 -0.044 -0.030 0.521 2.338 5.579 0.148
C3 -0.231 0.612 -0.257 -0.133 -0.131 -0.117 6.993 12.053 3.919 1.484
C4 -1.025 1.793 -1.186 -0.167 0.055 -0.161 0.467 -2.622 6.103 0.602
C5 -0.565 3.163 -0.711 -0.093 -0.022 0.068 0.931 3.230 -4.397 0.228
O6 -0.806 3.581 0.562 -0.094 -0.014 0.001 3.073 -0.131 1.114 0.143
C7 -0.558 -0.650 -0.364 0.142 0.004 -0.062 -6.985 -2.172 20.174 1.126
C8 -0.093 -1.745 0.557 -0.081 -0.005 0.034 5.037 -0.218 -5.372 0.295
N9 0.130 -1.366 1.823 0.215 0.022 -0.121 -2.282 -8.137 5.511 0.668
C10 -0.693 -3.033 0.302 0.011 0.020 -0.023 2.531 -4.100 -1.947 0.005
C11 -0.223 -4.242 -0.256 -0.091 -0.122 -0.024 3.682 8.599 1.681 0.712
H12 2.004 1.733 1.248 -0.085 0.109 -0.046 -0.926 1.507 2.824 -0.057
H13 3.230 1.307 -0.038 -0.133 0.114 -0.064 -0.058 -0.426 1.104 0.056
H14 1.651 0.307 -1.375 0.022 -0.039 0.076 1.263 -1.133 -2.659 0.065
H15 -0.080 1.141 0.976 0.138 0.069 0.081 -1.601 -1.639 -3.323 0.302
H16 -0.926 1.459 -2.151 -0.245 -0.042 -0.072 0.321 0.074 -2.545 -0.051
H17 -2.037 1.499 -0.785 -0.105 -0.118 0.067 0.407 1.028 -0.806 0.109
H18 0.460 3.581 -0.963 -0.136 0.258 -0.027 -0.264 -2.034 0.603 0.253
H19 -0.981 3.974 -1.405 0.020 0.137 0.076 -0.752 -1.144 0.363 0.072
H20 -1.684 3.466 0.715 -0.027 -0.090 -0.005 -3.794 -0.358 0.987 -0.065
H21 -1.717 -0.574 0.031 0.038 0.048 0.050 1.436 -0.513 -1.116 0.013
H22 -0.650 -0.819 -1.163 0.003 0.125 0.193 -1.788 -5.670 -19.859 2.273
H23 0.913 -1.915 0.076 -0.109 -0.074 -0.093 0.309 -0.186 -0.068 0.007
H24 0.488 -0.565 2.058 0.023 -0.008 -0.066 2.582 5.247 1.109 0.028
H25 0.510 -2.240 2.484 0.183 -0.110 -0.012 -1.287 3.470 -2.430 0.294
H26 -1.626 -3.164 0.513 0.105 -0.066 -0.157 -6.007 -0.045 1.871 0.461
H27 0.835 -3.966 -0.516 -0.060 0.123 0.054 -0.676 -1.969 -0.335 0.110
H28 -0.802 -5.051 -0.300 -0.129 -0.005 0.067 -1.698 -3.074 -0.508 -0.100

Sum of the work: 9.715 eV. Energy above the relaxed shape: 9.411 eV